# Vibrations (calculated, isolated molecules, harmonic)

## CP(C)[C@@H](F)Cc1ccc(C(F)(F)F)cc1, C11H13F4P

Frequencies (harmonic, cm-1): 9, 33, 50, 62, 97, 113, 163, 184, 187, 201, 219, 235, 260, 284, 318, 350, 390, 411, 416, 421, 498, 568, 584, 594, 618, 645, 685, 707, 729, 751, 781, 824, 839, 857, 866, 872, 914, 918, 974, 978, 993, 1016, 1039, 1050, 1092, 1130, 1176, 1203, 1208, 1212, 1238, 1269, 1316, 1326, 1336, 1345, 1355, 1359, 1378, 1450, 1466, 1470, 1476, 1479, 1485, 1561, 1628, 1669, 3036, 3036, 3041, 3050, 3100, 3126, 3128, 3129, 3146, 3184, 3195, 3210, 3213
Zero-point energy: 580 kJ/mol
Entropy at 298.15 K (vibrations below 60 cm^-1 counted as 60): 539.9 J/(mol K)
Rotational constants (GHz): 1.020, 0.224, 0.215

## CP(C)C[C@@H](F)C#N, C5H9FNP

Frequencies (harmonic, cm-1): 38, 94, 130, 169, 196, 222, 238, 251, 284, 304, 362, 552, 577, 690, 727, 748, 791, 837, 874, 904, 963, 976, 1066, 1109, 1178, 1238, 1322, 1337, 1356, 1385, 1462, 1469, 1472, 1478, 1485, 2297, 3028, 3031, 3042, 3085, 3107, 3118, 3118, 3132, 3144
Zero-point energy: 349 kJ/mol
Entropy at 298.15 K (vibrations below 60 cm^-1 counted as 60): 410.6 J/(mol K)
Rotational constants (GHz): 2.606, 1.093, 0.832

## CP(C)C[C@@H](F)CCO, C6H14FOP

Frequencies (harmonic, cm-1): 40, 53, 89, 113, 172, 191, 215, 224, 238, 258, 282, 331, 412, 446, 457, 531, 686, 726, 745, 789, 824, 836, 890, 909, 933, 954, 971, 1047, 1080, 1111, 1120, 1185, 1228, 1256, 1268, 1318, 1332, 1349, 1389, 1394, 1413, 1446, 1447, 1467, 1468, 1470, 1478, 1483, 1520, 2995, 3016, 3025, 3029, 3038, 3052, 3078, 3095, 3102, 3112, 3113, 3128, 3148, 3840
Zero-point energy: 517 kJ/mol
Entropy at 298.15 K (vibrations below 60 cm^-1 counted as 60): 450.0 J/(mol K)
Rotational constants (GHz): 3.288, 0.588, 0.530

## CP(C)C[C@@H](F)[SiH3], C4H12FPSi

Frequencies (harmonic, cm-1): 44, 90, 112, 140, 191, 200, 217, 227, 254, 290, 307, 409, 598, 619, 685, 724, 736, 764, 814, 837, 891, 914, 939, 957, 960, 971, 999, 1076, 1169, 1228, 1299, 1317, 1332, 1357, 1441, 1467, 1469, 1477, 1483, 2250, 2264, 2273, 3010, 3023, 3027, 3042, 3070, 3111, 3112, 3126, 3147
Zero-point energy: 392 kJ/mol
Entropy at 298.15 K (vibrations below 60 cm^-1 counted as 60): 424.6 J/(mol K)
Rotational constants (GHz): 3.359, 0.861, 0.746